Conformers (computed, isolated molecules, atoms numbered as in the SMILES, hydrogens last, ±0.4 kJ/mol)

CCO[C@H]1OC[C@@H](C)[C@H](N(N)C#N)[C@H]1[N+](=O)[O-]:

conformer: shape | energy above the lowest (kJ/mol)
1: C1-C2-O3-C4 177°; C2-O3-C4-O5 70°; C7-C9-N10-N11 -54°; C9-N10-N11-H31 -140°; C9-C14-N15-O16 17°; O3 on C4 axial; C8 on C7 equatorial; N10 on C9 equatorial; N15 on C14 equatorial | 0.00
2: C1-C2-O3-C4 86°; C2-O3-C4-O5 78°; C7-C9-N10-N11 132°; C9-N10-N11-H31 48°; C9-C14-N15-O16 6°; O3 on C4 axial; C8 on C7 equatorial; N10 on C9 equatorial; N15 on C14 equatorial; hydrogen bond N11-H···O16 2.14 Å | 3.26
3: C1-C2-O3-C4 -75°; C2-O3-C4-O5 87°; C7-C9-N10-N11 124°; C9-N10-N11-H31 -149°; C9-C14-N15-O16 -180°; O3 on C4 axial; C8 on C7 equatorial; N10 on C9 equatorial; N15 on C14 equatorial | 4.81

CCO[C@H]1OC[C@@H](C)[C@H](N(N)C#N)[C@@H]1[N+](=O)[O-]:

1: C1-C2-O3-C4 178°; C2-O3-C4-O5 64°; C7-C9-N10-N11 177°; C9-N10-N11-H31 99°; C9-C14-N15-O16 -97°; O3 on C4 axial; C8 on C7 equatorial; N10 on C9 equatorial; N15 on C14 axial | 0.00
2: C1-C2-O3-C4 -95°; C2-O3-C4-O5 69°; C7-C9-N10-N11 178°; C9-N10-N11-H31 99°; C9-C14-N15-O16 81°; O3 on C4 axial; C8 on C7 equatorial; N10 on C9 equatorial; N15 on C14 axial | 5.26
3: C1-C2-O3-C4 -93°; C2-O3-C4-O5 73°; C7-C9-N10-N11 -178°; C9-N10-N11-H31 110°; C9-C14-N15-O16 170°; O3 on C4 axial; C8 on C7 equatorial; N10 on C9 equatorial; N15 on C14 axial | 10.14
4: C1-C2-O3-C4 177°; C2-O3-C4-O5 76°; C7-C9-N10-N11 -61°; C9-N10-N11-H31 -130°; C9-C14-N15-O16 80°; O3 on C4 equatorial; C8 on C7 axial; N10 on C9 axial; N15 on C14 equatorial | 15.04
5: C1-C2-O3-C4 83°; C2-O3-C4-O5 68°; C7-C9-N10-N11 -139°; C9-N10-N11-H31 132°; C9-C14-N15-O16 -11°; O3 on C4 axial; C8 on C7 equatorial; N10 on C9 equatorial; N15 on C14 axial | 15.62

CCO[C@H]1OC[C@H]2[C@@H](CC[C@H]2NC(C)=O)[C@H]1F:

1: C1-C2-O3-C4 175°; C2-O3-C4-O5 64°; C10-C11-N12-C13 -162°; C11-N12-C13-C14 176°; O3 on C4 equatorial; C11 on C7 equatorial; C9 on C8 equatorial; F17 on C16 axial | 0.00
2: C1-C2-O3-C4 70°; C2-O3-C4-O5 60°; C10-C11-N12-C13 -161°; C11-N12-C13-C14 172°; O3 on C4 equatorial; C11 on C7 equatorial; C9 on C8 equatorial; F17 on C16 axial | 4.80
3: C1-C2-O3-C4 173°; C2-O3-C4-O5 64°; C10-C11-N12-C13 58°; C11-N12-C13-C14 -176°; O3 on C4 equatorial; C11 on C7 equatorial; C9 on C8 equatorial; F17 on C16 axial | 4.92
4: C1-C2-O3-C4 161°; C2-O3-C4-O5 -56°; C10-C11-N12-C13 -159°; C11-N12-C13-C14 171°; O3 on C4 equatorial; C11 on C7 equatorial; C9 on C8 equatorial; F17 on C16 axial | 7.65
5: C1-C2-O3-C4 173°; C2-O3-C4-O5 65°; C10-C11-N12-C13 -76°; C11-N12-C13-C14 176°; O3 on C4 equatorial; C11 on C7 equatorial; C9 on C8 equatorial; F17 on C16 axial | 7.93

CCO[C@H]1OC[C@H]2[C@@H](CC[C@@H]2NC(C)=O)[C@H]1F:

1: C1-C2-O3-C4 175°; C2-O3-C4-O5 65°; C10-C11-N12-C13 158°; C11-N12-C13-C14 -178°; O3 on C4 equatorial; C11 on C7 equatorial; C9 on C8 equatorial; F17 on C16 axial | 0.00
2: C1-C2-O3-C4 -101°; C2-O3-C4-O5 63°; C10-C11-N12-C13 158°; C11-N12-C13-C14 -179°; O3 on C4 equatorial; C11 on C7 equatorial; C9 on C8 equatorial; F17 on C16 axial | 4.23
3: C1-C2-O3-C4 71°; C2-O3-C4-O5 62°; C10-C11-N12-C13 159°; C11-N12-C13-C14 -179°; O3 on C4 equatorial; C11 on C7 equatorial; C9 on C8 equatorial; F17 on C16 axial | 4.77
4: C1-C2-O3-C4 80°; C2-O3-C4-O5 67°; C10-C11-N12-C13 81°; C11-N12-C13-C14 -175°; O3 on C4 equatorial; C11 on C7 equatorial; C9 on C8 equatorial; F17 on C16 axial | 9.58

CCO[C@H]1OC[C@H]2[C@@H](O1)O[C@]2(Cl)SC:

1: C1-C2-O3-C4 -175°; C2-O3-C4-O5 170°; O10-C11-S13-C14 60° | 0.00
2: C1-C2-O3-C4 -95°; C2-O3-C4-O5 70°; O10-C11-S13-C14 61° | 2.70
3: C1-C2-O3-C4 86°; C2-O3-C4-O5 73°; O10-C11-S13-C14 61° | 3.17
4: C1-C2-O3-C4 -176°; C2-O3-C4-O5 -57°; O10-C11-S13-C14 61° | 3.64
5: C1-C2-O3-C4 178°; C2-O3-C4-O5 71°; O10-C11-S13-C14 -176° | 4.22

CCO[C@H]1OC[C@@H]2[C@H](O1)O[C@]2(Cl)SC:

1: C1-C2-O3-C4 179°; C2-O3-C4-O5 -59°; O10-C11-S13-C14 63° | 0.00
2: C1-C2-O3-C4 -104°; C2-O3-C4-O5 -61°; O10-C11-S13-C14 63° | 3.88
3: C1-C2-O3-C4 -177°; C2-O3-C4-O5 170°; O10-C11-S13-C14 59° | 11.74